Bonds broken and formed (calculated, gas phase, 298.15 K, bond dissociation enthalpies in kJ/mol, ±2 kJ/mol):

N=C(CCO)CC(F)F + F -> N=C(CCO)CC(F)(F)F + [H][H]
Broken: C-H in N=C(CCO)CC(F)F 421, F-H in F 570
Formed: C-F in N=C(CCO)CC(F)(F)F 530, H-H in [H][H] 435
ΔH = 991 - 965 = 26 kJ/mol